Bond dissociation enthalpy by substituent, calculated (gas phase, 298.15 K, from a machine-learned potential, ±1.8 kJ/mol)

| substituent | molecule | product | bond dissociation enthalpy (kJ/mol) |
| --- | --- | --- | --- |
| ethyl | CCCC(C)CC=O | C[CH]CCC + [CH2]C=O | 338 |
| chloro | CC(CCl)CC=O | C[CH]CCl + [CH2]C=O | 339 |
| cyclopropyl | CC(CC=O)CC1CC1 | C[CH]CC1CC1 + [CH2]C=O | 341 |
| nitro | CC(CC=O)C[N+](=O)[O-] | C[CH]C[N+](=O)[O-] + [CH2]C=O | 343 |
| cyano | CC(CC#N)CC=O | C[CH]CC#N + [CH2]C=O | 350 |

| substituent | molecule | product | bond dissociation enthalpy (kJ/mol) |
| --- | --- | --- | --- |
| 4-pyridyl | BrCCc1ccncc1 | [CH2]Br + [CH2]c1ccncc1 | 328 |
| cyano | N#CCCBr | [CH2]C#N + [CH2]Br | 341 |
| cyclobutyl | BrCCC1CCC1 | [CH2]Br + [CH2]C1CCC1 | 374 |
| hydroxymethyl | OCCCBr | [CH2]CO + [CH2]Br | 380 |
| methylsulfonyl | CS(=O)(=O)CCBr | [CH2]S(C)(=O)=O + [CH2]Br | 381 |

| substituent | molecule | product | bond dissociation enthalpy (kJ/mol) |
| --- | --- | --- | --- |
| methyl | CCC(C)CN | [CH2]C(CC)CN + [H] | 423 |
| aminomethyl | CC(CN)CCN | [CH2]C(CN)CCN + [H] | 424 |
| methoxy | COCC(C)CN | [CH2]C(CN)COC + [H] | 425 |
| mercapto | CC(CN)CS | [CH2]C(CN)CS + [H] | 425 |
| trifluoromethyl | CC(CN)CC(F)(F)F | [CH2]C(CN)CC(F)(F)F + [H] | 426 |